Conformers (computed, isolated molecules, atoms numbered as in the SMILES, hydrogens last, ±0.004 eV):

**N#Cc1ccc(/C=C/C=C=O)cc1**

conformer: shape | ΔE (eV)
1: C5-C6-C7-C8 -8°; C7-C8-C9-C10 179° | 0.000
2: C5-C6-C7-C8 -9°; C7-C8-C9-C10 -4° | 0.066

**N#Cc1ccc(/C=C\C=C=O)cc1**

1: C5-C6-C7-C8 -92°; C7-C8-C9-C10 179° | 0.000
2: C5-C6-C7-C8 -45°; C7-C8-C9-C10 -17° | 0.004

**NC(=O)/C=C\C=C=O**

1: H9-N1-C2-O3 4°; N1-C2-C4-C5 -179°; C4-C5-C6-C7 -180° | 0.000
2: H9-N1-C2-O3 154°; N1-C2-C4-C5 -33°; C4-C5-C6-C7 178° | 0.170
3: H9-N1-C2-O3 -158°; N1-C2-C4-C5 33°; C4-C5-C6-C7 22° | 0.260

**O=C=C/C=C/Br**

conformer: shape; ΔE (eV)
1: C2-C3-C4-C5 -180°; 0.000
2: C2-C3-C4-C5 1°; 0.071

**O=C=C/C=C\Br**

1: C2-C3-C4-C5 -180°; 0.000
2: C2-C3-C4-C5 0°; 0.043

**O=C=C/C=C/C(=O)O**

conformer: shape | ΔE (eV)
1: C2-C3-C4-C5 180°; C4-C5-C6-O7 0°; C5-C6-O8-H12 -180° | 0.000
2: C2-C3-C4-C5 -180°; C4-C5-C6-O7 -180°; C5-C6-O8-H12 -180° | 0.020
3: C2-C3-C4-C5 0°; C4-C5-C6-O7 0°; C5-C6-O8-H12 -180° | 0.063
4: C2-C3-C4-C5 1°; C4-C5-C6-O7 -179°; C5-C6-O8-H12 -180° | 0.086
5: C2-C3-C4-C5 180°; C4-C5-C6-O7 0°; C5-C6-O8-H12 0° | 0.235